Computed geometry (gas phase, Å, at the energy minimum)

40
C15H17N5O3
H -0.01 -1.62 -1.33
H -1.94 -1.26 1.03
H -1.38 -2.79 0.36
H -1.07 -2.03 3.20
H -1.58 5.65 -4.71
O 0.51 -0.37 1.68
O 1.19 0.46 -2.44
H -1.10 2.41 -1.56
H 1.31 1.22 0.75
H -1.83 4.16 -2.78
H 0.24 5.27 -6.36
C 0.13 4.62 -5.51
C 0.72 -2.95 3.47
H 1.55 1.88 -4.08
O 1.83 -3.24 3.08
H 0.14 -4.54 7.69
N -1.12 -3.49 6.50
C 1.00 3.56 -5.32
N -0.99 -3.02 5.29
H 1.80 3.38 -6.02
C -0.77 -1.06 -0.78
C 0.88 2.70 -4.23
H -1.65 -1.01 -1.42
N -0.36 2.12 -2.17
C -0.22 0.35 -0.52
H 0.94 -2.28 1.05
N 0.03 -4.11 6.79
H 1.90 -4.47 5.80
C 0.24 -3.34 4.81
C 0.28 0.97 -1.81
H -1.00 0.97 -0.07
C 0.94 0.24 0.48
C 0.91 -4.04 5.77
H 1.75 -0.33 0.02
C -0.15 2.92 -3.31
C -1.10 -1.75 0.53
C 0.10 -1.71 1.46
N -0.21 -2.29 2.73
C -0.89 4.83 -4.58
C -1.03 3.99 -3.49

Structure: O=C(N[C@H]1CC[C@H](C(=O)Nc2ccccc2)CO1)c1c[nH]nn1

40
C15H17N5O3
C -0.53 1.08 0.07
H -5.63 0.55 4.71
C 1.53 1.79 -1.82
C -4.82 -0.01 4.27
C -4.02 0.58 3.30
N 5.41 -2.10 -2.06
H -1.61 0.34 -1.65
C 2.87 0.19 -3.11
H 1.45 0.42 0.51
H 0.20 1.03 -3.30
H 0.99 1.88 1.40
N 2.43 0.65 -1.92
C 4.52 -1.54 -4.03
H -0.43 2.39 -2.37
H 6.06 -2.99 -3.77
C -2.96 -0.13 2.73
H -2.51 1.46 1.53
C -4.57 -1.32 4.68
N 4.51 -1.20 -1.83
N 5.42 -2.31 -3.39
N -2.20 0.53 1.75
C 0.92 1.37 0.44
C -3.52 -2.02 4.10
C -1.10 0.09 1.07
O -0.59 -1.00 1.23
H 4.36 -1.55 -5.09
H -3.32 -3.04 4.41
C 3.93 -0.83 -3.01
C -0.58 0.50 -1.34
C 0.12 1.45 -2.30
C -2.71 -1.45 3.13
H -1.90 -2.00 2.69
H 2.97 0.39 -1.11
H -0.08 -0.47 -1.33
H 1.93 2.61 -2.42
H -4.21 1.60 2.99
H -1.09 2.02 0.10
H -5.19 -1.78 5.43
O 1.54 2.25 -0.49
O 2.43 0.56 -4.20

Structure: O=C(N[C@H]1CC[C@@H](C(=O)Nc2ccccc2)CO1)c1c[nH]nn1

37
C15H15N3O4
C -1.30 2.58 -0.54
C 0.33 2.40 1.32
H -0.94 0.11 -0.56
C -0.49 -2.36 -0.29
C -0.83 -4.73 -0.02
H -0.56 -5.75 -0.27
C -1.95 -0.73 1.02
C -2.20 -3.17 1.20
C 0.19 2.78 -0.19
N -1.47 0.30 0.27
C -1.86 -4.48 0.88
O 3.69 0.44 -0.89
H 0.66 -3.86 -1.30
H 5.12 -0.96 -1.50
C -1.11 2.19 1.80
H -2.92 1.74 0.67
C -1.52 -2.10 0.62
C 4.62 -0.04 -1.76
C 3.30 1.56 -1.54
H 0.07 -1.55 -0.74
H -2.39 -5.30 1.34
H -1.56 3.14 2.10
H 0.89 1.48 1.42
H -1.81 3.54 -0.48
C 1.09 1.89 -1.00
H 0.86 3.17 1.87
C -1.84 1.67 0.56
O 2.39 2.34 -0.93
O -2.69 -0.54 1.97
N 3.89 1.77 -2.65
H -1.19 1.50 2.63
H 0.51 3.81 -0.36
H -2.99 -2.95 1.91
H -1.45 2.18 -1.54
O 0.80 0.90 -1.60
C -0.14 -3.67 -0.60
N 4.78 0.69 -2.80

Structure: O=C(N[C@H]1CC[C@@H](C(=O)Oc2nnco2)C1)c1ccccc1

48
C18H24BrNO2S2
H 2.00 -2.55 -8.33
H 0.18 0.17 -3.48
C 1.46 -0.97 -5.38
H 1.30 0.18 0.94
C 0.29 0.39 0.57
S 0.35 0.98 6.76
H 0.50 1.85 4.53
H 1.36 -0.32 -9.19
C 0.78 -0.73 -1.65
H 1.79 -0.99 -1.33
Br -3.70 2.94 6.79
N 0.83 -0.48 -3.08
H -1.66 -0.52 0.71
H 0.98 1.36 -1.22
C 0.32 0.53 -0.94
H 2.09 -2.95 -5.87
O 2.17 -2.25 -3.50
S -0.14 -2.34 0.40
H -3.16 1.11 4.52
H -2.58 0.74 6.91
C -2.20 1.45 4.90
H 0.81 1.50 -7.60
C 1.53 -1.30 -3.92
H 0.23 -2.80 -1.88
H -1.08 2.32 8.07
C 1.11 0.29 -5.86
O -1.17 0.37 3.08
H -0.71 3.13 6.54
C -0.98 2.18 7.00
H -0.68 0.79 -1.30
H 0.90 1.10 -5.19
C 1.39 -0.50 -8.12
C -0.65 -0.83 2.56
H -1.97 2.41 4.42
H -1.36 -0.53 4.93
C -2.27 1.65 6.40
C 1.75 -1.75 -7.64
C 0.26 0.88 4.96
H -1.27 -1.68 2.88
H -1.15 -1.70 -1.68
H 0.37 -1.00 2.91
H 1.02 0.17 4.66
C -0.13 -1.91 -1.35
C -0.64 -0.72 1.05
C 1.08 0.52 -7.23
H -0.04 1.33 1.02
C -1.13 0.45 4.50
C 1.80 -1.99 -6.27

Structure: O=C(N[C@H]1CC[C@H](CO[C@H]2CSC[C@@H](Br)C2)SC1)c1ccccc1

48
C18H24BrNO2S2
H 3.88 0.41 -3.35
H -3.95 -0.78 4.95
H -0.08 -0.73 1.59
S -0.47 -1.31 5.64
H 2.82 -0.31 -8.12
H -2.51 -2.51 6.12
C 1.16 0.60 -3.92
C 3.05 -0.16 -7.08
S -1.42 2.20 -0.26
C -1.46 0.19 5.67
H -0.76 1.01 5.81
C 2.31 0.31 -4.83
C -1.86 1.23 2.20
C -0.02 1.98 -1.37
H 5.16 -0.49 -7.32
C -3.23 -0.74 4.13
C -1.81 -2.47 5.29
Br -3.84 -3.45 3.57
O -1.33 0.58 3.34
H -0.63 0.06 -2.07
H -2.83 1.34 4.51
C 0.27 0.51 -1.64
C -2.52 -2.07 4.01
C 3.63 0.23 -4.38
H 0.90 -1.27 -0.61
H -2.15 2.25 2.46
H -0.28 2.48 -2.30
C 2.03 0.13 -6.18
H 1.00 0.22 -6.51
C -0.42 -0.19 0.71
H 2.18 -0.13 -2.31
H 0.87 2.46 -0.95
H 0.10 1.73 1.53
H 1.58 0.22 0.03
C -2.25 0.41 4.39
H -1.35 -3.45 5.19
C 4.66 -0.06 -5.28
H -1.82 -2.08 3.18
C 0.66 -0.23 -0.36
O 0.09 1.01 -4.35
H -2.14 0.17 6.52
H -1.32 -0.68 0.34
H 5.68 -0.12 -4.93
C 4.36 -0.26 -6.63
N 1.36 0.38 -2.60
H -2.74 0.71 1.82
H -3.79 -0.54 3.22
C -0.78 1.23 1.13

Structure: O=C(N[C@H]1CC[C@H](CO[C@@H]2CSC[C@@H](Br)C2)SC1)c1ccccc1